Calculated reaction enthalpies from bond strengths (isolated molecules, 298.15 K, bond dissociation enthalpies in kcal/mol, ±0.5 kcal/mol)

CC(C)CNC(=O)C(N)N + Cl → CC(Cl)CNC(=O)C(N)N + C: ΔH 0.8 kcal/mol
  broken: C-C in CC(C)CNC(=O)C(N)N 89.2, Cl-H in Cl 103.0
  formed: C-Cl in CC(Cl)CNC(=O)C(N)N 86.7, C-H in C 104.7

C=CC1CC(=O)N(Br)C1 + Cl → C=CC1CN(Br)C(=O)C1Cl + [H][H]: ΔH 18.1 kcal/mol
  broken: C-H in C=CC1CC(=O)N(Br)C1 96.1, Cl-H in Cl 103.0
  formed: C-Cl in C=CC1CN(Br)C(=O)C1Cl 76.9, H-H in [H][H] 104.1

[N-]=[N+]=CC(=O)CCl + N → [N-]=[N+]=CC(=O)CN + Cl: ΔH 1.7 kcal/mol
  broken: C-Cl in [N-]=[N+]=CC(=O)CCl 77.4, N-H in N 107.2
  formed: C-N in [N-]=[N+]=CC(=O)CN 79.9, Cl-H in Cl 103.0

CC(C)(C)C1CCCC(C(N)=O)N1 + CCl → C + CC(C)(C)C1NC(C(N)=O)CCC1Cl: ΔH -6.1 kcal/mol
  broken: H-C in CC(C)(C)C1CCCC(C(N)=O)N1 99.7, C-Cl in CCl 83.6
  formed: H-C in C 104.7, C-Cl in CC(C)(C)C1NC(C(N)=O)CCC1Cl 84.7

N#Cc1ccc(Cc2ccccc2)nn1 + Cl → ClCc1ccccc1 + N#Cc1cccnn1: ΔH 12.5 kcal/mol
  broken: C-C in N#Cc1ccc(Cc2ccccc2)nn1 91.1, Cl-H in Cl 103.0
  formed: C-Cl in ClCc1ccccc1 71.6, C-H in N#Cc1cccnn1 110.0